Calculated bonds broken and formed (gas phase, 298.15 K, bond dissociation enthalpies in kcal/mol, ±0.6 kcal/mol)

COc1cccc(NCNC(C)=O)c1 + methane, C -> N-methylacetamide, CNC(C)=O + CNc1cccc(OC)c1
Broken: N-C in COc1cccc(NCNC(C)=O)c1 90.6, C-H in methane, C 104.7
Formed: N-C in N-methylacetamide, CNC(C)=O 94.3, C-H in CNc1cccc(OC)c1 91.5
ΔH = 195.3 - 185.8 = 9.5 kcal/mol